Computed geometry (gas phase, Å, at the energy minimum)

CC(=O)N[C@H]1C[C@](CCO)([C@@H](O)[C@H]2CCCO[C@@H](CN)N2)CN1, C15H30N4O4:

Rotational constants (GHz): 0.514, 0.128, 0.124

53
C15H30N4O4
C 0.984 -0.649 -2.437
O -1.744 -0.923 1.817
H -3.500 4.616 -0.030
N -1.144 2.230 0.181
H -2.066 2.163 -0.240
H -2.169 -2.017 -0.758
C 0.327 1.336 1.972
H 0.663 -1.255 1.723
H 0.918 -3.583 1.467
N -0.792 -3.171 0.349
H 0.665 0.831 -0.942
H 1.970 -2.865 -1.090
H 1.153 1.233 1.264
H 0.368 0.494 2.662
C -1.016 1.246 1.251
H -1.783 1.409 2.025
H 3.037 -5.903 -1.726
H 1.785 -1.188 0.366
C -0.960 3.607 0.561
H 2.028 3.778 1.830
H -2.244 0.013 0.052
H 1.220 2.464 3.581
C -0.343 -0.920 -0.185
C -1.517 4.499 -0.535
H -3.243 4.613 -1.631
C 2.264 -5.224 -2.081
H -1.310 5.537 -0.262
H 2.735 -4.369 -2.561
H -1.462 3.849 1.516
H -1.023 -4.123 0.091
O 0.688 -5.648 -0.333
H -0.459 2.835 3.290
C 0.951 3.826 1.983
H -0.733 -2.495 -1.670
H 0.733 4.746 2.538
H -1.631 -1.861 1.587
C 0.134 -0.032 -1.342
H 1.131 0.111 -3.206
H 0.490 -1.503 -2.906
H -0.747 0.382 -1.840
C 0.641 -3.038 0.568
C -1.364 -0.145 0.695
H 1.655 -5.761 -2.804
N -2.932 4.207 -0.761
N 1.447 -3.533 -0.542
C 0.486 2.619 2.787
C -1.093 -2.182 -0.686
O 2.265 -1.062 -1.934
H 2.894 -1.023 -2.655
C 0.802 -1.525 0.682
H -0.964 4.273 -1.445
C 1.394 -4.833 -0.912
O 0.410 3.912 0.673

C[C@H]1CCC(=O)[C@@H](O)C1, C7H12O2:

Rotational constants (GHz): 2.649, 1.302, 0.947

21
C7H12O2
C 1.138 -0.635 -1.343
H -0.371 0.521 -2.263
H -0.588 -1.822 -1.053
O 2.245 -0.957 -1.721
H 1.866 -2.670 -0.706
C 0.504 0.697 -1.631
C -0.827 0.442 0.512
H 0.816 -0.654 1.378
H -0.704 -1.538 1.395
C 0.321 -1.580 -0.485
H -1.724 0.206 -0.074
H -0.472 2.291 -0.553
C 0.056 1.364 -0.326
H -1.799 2.046 1.601
H -1.908 0.471 2.389
O 1.038 -2.751 -0.212
C -1.259 1.121 1.803
H 1.210 1.310 -2.188
H 0.937 1.635 0.262
C -0.089 -0.862 0.800
H -0.389 1.366 2.414

O/C=C\C=C/c1ccco1, C8H8O2:

Rotational constants (GHz): 4.596, 0.608, 0.537

18
C8H8O2
H -0.386 -1.445 -2.114
H 1.342 0.774 -0.766
H -1.413 1.025 4.043
H 0.907 -1.337 -3.588
O 1.667 -0.765 -3.718
H 2.674 0.687 -2.753
C -1.595 -0.139 2.124
O 0.191 0.829 1.201
H -1.724 -1.519 -0.239
C 0.021 1.351 2.445
C -0.099 -0.770 -1.314
H -2.453 -0.774 2.254
H 0.740 2.091 2.743
C -0.893 -0.826 -0.222
C 1.821 0.037 -2.635
C -0.804 -0.087 1.011
C 1.057 0.069 -1.529
C -1.054 0.797 3.056